Geometry, calculated (gas phase, Å, at the energy minimum)

24
C11H11FS
C -2.72 1.34 0.99
C -1.91 -0.15 3.14
F 4.08 -2.15 -0.31
H -1.93 -1.06 2.53
H -1.00 0.14 0.76
H -0.92 0.31 3.07
H 1.05 1.07 0.46
C 3.01 -1.43 -0.67
C 1.42 0.28 -0.19
S -3.18 1.00 2.63
H 3.03 -0.29 1.13
C -1.67 0.85 0.30
C 0.78 0.06 -1.41
H 2.84 -2.42 -2.55
H 0.85 -1.09 -3.23
C -0.39 0.83 -1.85
C 2.43 -1.66 -1.90
H -2.22 1.80 -1.56
H -2.12 -0.40 4.17
C -1.44 1.20 -1.08
H -3.40 2.04 0.52
H -0.42 1.10 -2.89
C 2.53 -0.46 0.19
C 1.32 -0.91 -2.27

Structure: CS/C=C/C=C\c1ccc(F)cc1

24
C11H11FS
C 1.22 1.62 -1.06
S 0.80 0.48 -3.52
C -0.98 -1.55 1.21
F -2.23 -3.22 4.15
C -0.92 -1.28 3.99
H 0.47 0.81 -5.83
C 1.37 1.69 -2.40
H 1.68 2.40 -0.46
H -0.91 -1.20 5.06
C -1.64 -2.47 2.01
H -2.18 -3.31 1.58
H -0.03 2.25 -4.93
H 0.95 1.29 1.55
C -0.26 -0.36 3.17
H -0.01 -0.16 -0.97
C 0.73 1.48 -5.02
H 1.70 1.92 -5.23
C 0.50 0.58 -0.36
H -1.01 -1.67 0.14
H 0.27 0.46 3.63
C -1.59 -2.32 3.38
C -0.28 -0.47 1.78
C 0.43 0.52 0.98
H 1.92 2.51 -2.84

Structure: CS/C=C\C=C\c1ccc(F)cc1